**Vibrations, computed (isolated molecules, harmonic)**

N=C(C[SiH3])OCCN, C4H12N2OSi

Harmonic vibrations (cm^-1): 20, 66, 68, 117, 148, 183, 237, 263, 335, 417, 498, 523, 537, 605, 691, 798, 823, 850, 869, 882, 930, 941, 960, 965, 968, 1036, 1108, 1123, 1144, 1152, 1200, 1209, 1268, 1345, 1370, 1420, 1448, 1456, 1507, 1509, 1657, 1700, 2256, 2263, 2269, 2995, 3059, 3067, 3085, 3119, 3126, 3509, 3526, 3595
Zero-point energy: 431.9 kJ/mol
Entropy at 298.15 K (vibrations below 60 cm^-1 counted as 60): 424.6 J/(mol K)
Rotational constants (GHz): 2.435, 0.947, 0.739

COC(=O)COCOCCCO, C7H14O5

Harmonic vibrations (cm^-1): 36, 64, 80, 91, 143, 162, 173, 186, 215, 222, 232, 266, 332, 345, 421, 439, 518, 535, 576, 612, 729, 790, 881, 914, 962, 972, 1007, 1037, 1042, 1091, 1106, 1120, 1158, 1172, 1190, 1211, 1225, 1230, 1256, 1278, 1287, 1314, 1320, 1390, 1406, 1421, 1423, 1430, 1468, 1471, 1480, 1486, 1503, 1512, 1516, 1526, 1552, 1786, 3006, 3025, 3026, 3039, 3052, 3057, 3067, 3072, 3094, 3101, 3120, 3155, 3187, 3770
Zero-point energy: 580.7 kJ/mol
Entropy at 298.15 K (vibrations below 60 cm^-1 counted as 60): 478.2 J/(mol K)
Rotational constants (GHz): 1.034, 0.871, 0.544

CO[C@@H]1CC[C@@H](Br)CC1, C7H13BrO

Harmonic vibrations (cm^-1): 58, 91, 136, 145, 232, 290, 325, 347, 389, 422, 508, 526, 619, 714, 780, 827, 871, 888, 936, 973, 1032, 1049, 1056, 1095, 1135, 1146, 1168, 1183, 1192, 1201, 1235, 1275, 1311, 1350, 1364, 1367, 1377, 1398, 1403, 1411, 1472, 1477, 1482, 1488, 1493, 1508, 1520, 2988, 2999, 3030, 3041, 3050, 3055, 3060, 3094, 3099, 3100, 3106, 3117, 3136
Zero-point energy: 509.3 kJ/mol
Entropy at 298.15 K (vibrations below 60 cm^-1 counted as 60): 406.1 J/(mol K)
Rotational constants (GHz): 2.894, 0.580, 0.551

NS(=O)(=O)C(O)(O)C[C@H]1CCCO1, C6H13NO5S

Harmonic vibrations (cm^-1): 22, 54, 70, 99, 114, 174, 185, 219, 263, 277, 310, 343, 354, 407, 435, 444, 482, 525, 545, 572, 590, 598, 660, 673, 788, 835, 874, 886, 899, 931, 950, 968, 990, 1050, 1066, 1097, 1121, 1132, 1159, 1175, 1200, 1210, 1225, 1267, 1290, 1306, 1332, 1351, 1372, 1378, 1399, 1405, 1429, 1468, 1488, 1492, 1506, 1540, 1580, 3039, 3046, 3053, 3067, 3071, 3102, 3123, 3130, 3133, 3529, 3630, 3646, 3771
Zero-point energy: 555.8 kJ/mol
Entropy at 298.15 K (vibrations below 60 cm^-1 counted as 60): 483.2 J/(mol K)
Rotational constants (GHz): 1.706, 0.382, 0.371

C/N=C(/C)C(C)=O, C5H9NO

Harmonic vibrations (cm^-1): 48, 119, 136, 166, 196, 223, 271, 282, 428, 515, 622, 635, 690, 923, 959, 1026, 1063, 1097, 1123, 1133, 1190, 1304, 1392, 1404, 1445, 1469, 1479, 1482, 1488, 1490, 1518, 1723, 1765, 3013, 3036, 3040, 3096, 3104, 3112, 3119, 3156, 3161
Zero-point energy: 350.7 kJ/mol
Entropy at 298.15 K (vibrations below 60 cm^-1 counted as 60): 380.1 J/(mol K)
Rotational constants (GHz): 3.006, 2.414, 1.803